# Effects of one substituent, computed (gas phase)

## Length of the C-C bond

substituent: molecule, length of the C-C bond (Å)
trifluoromethoxy: Nc1ccc(C#CCOC(F)(F)F)cc1, 1.451
carboxy: Nc1ccc(C#CCC(=O)O)cc1, 1.454
isopropenyl: C=C(C)CC#Cc1ccc(N)cc1, 1.459
H: CC#Cc1ccc(N)cc1, 1.459
cyano: N#CCC#Cc1ccc(N)cc1, 1.462
cyclobutyl: Nc1ccc(C#CCC2CCC2)cc1, 1.462

## Length of the C=O bond

substituent: molecule, length of the C=O bond (Å)
peroxycarboxy: O=C(CCO)CC(=O)OO, 1.211
fluoro: O=C(CF)CCO, 1.213
methoxy: COCC(=O)CCO, 1.214
amino: NCC(=O)CCO, 1.215
phenyl: O=C(CCO)Cc1ccccc1, 1.215
allyl: C=CCCC(=O)CCO, 1.216
carboxymethyl: O=C(O)CCC(=O)CCO, 1.216
acetamido: CC(=O)NCC(=O)CCO, 1.216

## Length of the S-S bond

substituent: molecule, length of the S-S bond (Å)
ethynyl: C#CCSSCF, 2.031
methoxycarbonyl: COC(=O)CSSCF, 2.033
methoxymethyl: COCCSSCF, 2.033
H: CSSCF, 2.033
hydroxy: OCSSCF, 2.037
carbamoyl: NC(=O)CSSCF, 2.039